Calculated bond lengths and angles (gas phase, atoms numbered as in the SMILES, hydrogens last)

C/C=C/c1cccc(-c2ccccc2)c1

bond     length (Å)
C1-C2    1.494
C2=C3    1.337
C3-C4    1.468
C4:C5    1.399
C5:C6    1.387
C6:C7    1.391
C7:C8    1.395
C8-C9    1.479
C9:C10   1.397
C10:C11  1.390
C11:C12  1.391
C12:C13  1.391
C13:C14  1.390
C8:C15   1.397
C15:C4   1.396
C14:C9   1.397
C1-H16   1.088
C1-H17   1.091
C1-H18   1.091
C2-H19   1.085
C3-H20   1.086
C5-H21   1.081
C6-H22   1.081
C7-H23   1.081
C10-H24  1.082
C11-H25  1.081
C12-H26  1.081
C13-H27  1.081
C14-H28  1.082
C15-H29  1.083

angle       value (degrees)
C1-C2-C3    123.9
C2-C3-C4    126.5
C3-C4-C5    122.9
C3-C4-C15   118.7
C5-C4-C15   118.3
C4-C5-C6    120.4
C5-C6-C7    120.6
C6-C7-C8    120.2
C7-C8-C9    120.7
C7-C8-C15   118.6
C9-C8-C15   120.7
C8-C9-C10   120.6
C8-C9-C14   120.8
C10-C9-C14  118.5

C/C=C\c1cccc(-c2ccccc2)c1

bond     length (Å)
C1-C2    1.497
C2=C3    1.340
C3-C4    1.472
C4:C5    1.398
C5:C6    1.388
C6:C7    1.390
C7:C8    1.397
C8-C9    1.479
C9:C10   1.397
C10:C11  1.390
C11:C12  1.391
C12:C13  1.391
C13:C14  1.389
C8:C15   1.397
C15:C4   1.396
C14:C9   1.398
C1-H16   1.088
C1-H17   1.090
C1-H18   1.092
C2-H19   1.084
C3-H20   1.084
C5-H21   1.082
C6-H22   1.081
C7-H23   1.081
C10-H24  1.082
C11-H25  1.081
C12-H26  1.081
C13-H27  1.081
C14-H28  1.082
C15-H29  1.081

angle       value (degrees)
C1-C2-C3    127.3
C2-C3-C4    127.1
C3-C4-C5    119.4
C3-C4-C15   122.1
C5-C4-C15   118.5
C4-C5-C6    120.5
C5-C6-C7    120.3
C6-C7-C8    120.3
C7-C8-C9    121.0
C7-C8-C15   118.7
C9-C8-C15   120.2
C8-C9-C10   121.0
C8-C9-C14   120.5
C10-C9-C14  118.5

C/C=C\c1cccc(Br)c1

bond     length (Å)
C1-C2    1.496
C2=C3    1.340
C3-C4    1.472
C4:C5    1.399
C5:C6    1.388
C6:C7    1.391
C7:C8    1.387
C8-Br9   1.891
C8:C10   1.387
C10:C4   1.398
C1-H11   1.087
C1-H12   1.089
C1-H13   1.092
C2-H14   1.084
C3-H15   1.084
C5-H16   1.082
C6-H17   1.081
C7-H18   1.079
C10-H19  1.079

angle       value (degrees)
C1-C2-C3    127.5
C2-C3-C4    127.4
C3-C4-C5    119.1
C3-C4-C10   122.2
C5-C4-C10   118.6
C4-C5-C6    120.9
C5-C6-C7    120.5
C6-C7-C8    118.4
C7-C8-Br9   119.1
C7-C8-C10   121.9
Br9-C8-C10  119.0
C8-C10-C4   119.7

C/C=C/c1cccc(CN)c1

bond     length (Å)
C1-C2    1.494
C2=C3    1.337
C3-C4    1.468
C4:C5    1.400
C5:C6    1.387
C6:C7    1.392
C7:C8    1.393
C8-C9    1.508
C9-N10   1.466
C8:C11   1.394
C11:C4   1.397
C1-H12   1.091
C1-H13   1.089
C1-H14   1.091
C2-H15   1.084
C3-H16   1.086
C5-H17   1.081
C6-H18   1.081
C7-H19   1.083
C9-H20   1.090
C9-H21   1.090
N10-H22  1.013
N10-H23  1.012
C11-H24  1.085

angle      value (degrees)
C1-C2-C3   123.9
C2-C3-C4   126.6
C3-C4-C5   123.0
C3-C4-C11  118.8
C5-C4-C11  118.1
C4-C5-C6   120.5
C5-C6-C7   120.5
C6-C7-C8   120.2
C7-C8-C9   120.8
C7-C8-C11  118.7
C9-C8-C11  120.5
C8-C9-N10  114.7
C8-C11-C4  122.0

C/C=C\c1cccc(CN)c1

bond     length (Å)
C1-C2    1.497
C2=C3    1.340
C3-C4    1.472
C4:C5    1.399
C5:C6    1.388
C6:C7    1.391
C7:C8    1.393
C8-C9    1.508
C9-N10   1.466
C8:C11   1.394
C11:C4   1.397
C1-H12   1.089
C1-H13   1.088
C1-H14   1.092
C2-H15   1.084
C3-H16   1.084
C5-H17   1.082
C6-H18   1.081
C7-H19   1.083
C9-H20   1.090
C9-H21   1.090
N10-H22  1.013
N10-H23  1.013
C11-H24  1.083

angle      value (degrees)
C1-C2-C3   127.3
C2-C3-C4   127.3
C3-C4-C5   119.2
C3-C4-C11  122.5
C5-C4-C11  118.3
C4-C5-C6   120.7
C5-C6-C7   120.1
C6-C7-C8   120.3
C7-C8-C9   120.8
C7-C8-C11  118.9
C9-C8-C11  120.2
C8-C9-N10  114.8
C8-C11-C4  121.6